# Bond lengths and angles, computed (gas phase, atoms numbered as in the SMILES, hydrogens last)

## CNc1cc(CCO)ncc1OC[C@@](F)(OC)C(=O)OC

{"bond": "C1-N2", "length_angstrom": 1.442}
{"bond": "N2-C3", "length_angstrom": 1.360}
{"bond": "C3:C4", "length_angstrom": 1.392}
{"bond": "C4:C5", "length_angstrom": 1.397}
{"bond": "C5-C6", "length_angstrom": 1.507}
{"bond": "C6-C7", "length_angstrom": 1.524}
{"bond": "C7-O8", "length_angstrom": 1.411}
{"bond": "C5:N9", "length_angstrom": 1.333}
{"bond": "N9:C10", "length_angstrom": 1.347}
{"bond": "C10:C11", "length_angstrom": 1.375}
{"bond": "C11-O12", "length_angstrom": 1.366}
{"bond": "O12-C13", "length_angstrom": 1.409}
{"bond": "C13-C14", "length_angstrom": 1.518}
{"bond": "C14-F15", "length_angstrom": 1.385}
{"bond": "C14-O16", "length_angstrom": 1.359}
{"bond": "O16-C17", "length_angstrom": 1.430}
{"bond": "C14-C18", "length_angstrom": 1.544}
{"bond": "C18=O19", "length_angstrom": 1.201}
{"bond": "C18-O20", "length_angstrom": 1.330}
{"bond": "O20-C21", "length_angstrom": 1.435}
{"bond": "C11:C3", "length_angstrom": 1.411}

{"angle": "C1-N2-C3", "value_degrees": 121.8}
{"angle": "N2-C3-C4", "value_degrees": 124.5}
{"angle": "N2-C3-C11", "value_degrees": 118.9}
{"angle": "C4-C3-C11", "value_degrees": 116.7}
{"angle": "C3-C4-C5", "value_degrees": 119.9}
{"angle": "C4-C5-C6", "value_degrees": 120.4}
{"angle": "C4-C5-N9", "value_degrees": 122.6}
{"angle": "C6-C5-N9", "value_degrees": 117.0}
{"angle": "C5-C6-C7", "value_degrees": 113.1}
{"angle": "C6-C7-O8", "value_degrees": 112.4}
{"angle": "C5-N9-C10", "value_degrees": 118.0}
{"angle": "N9-C10-C11", "value_degrees": 123.1}
{"angle": "C10-C11-O12", "value_degrees": 125.9}
{"angle": "C10-C11-C3", "value_degrees": 119.7}

## C=CN(C(C)=O)[C@@]1(C(=O)O[C@H]2CC[C@@H](Cl)C2)CCNC1

{"bond": "C1=C2", "length_angstrom": 1.334}
{"bond": "C2-N3", "length_angstrom": 1.407}
{"bond": "N3-C4", "length_angstrom": 1.380}
{"bond": "C4-C5", "length_angstrom": 1.506}
{"bond": "C4=O6", "length_angstrom": 1.220}
{"bond": "N3-C7", "length_angstrom": 1.470}
{"bond": "C7-C8", "length_angstrom": 1.529}
{"bond": "C8=O9", "length_angstrom": 1.203}
{"bond": "C8-O10", "length_angstrom": 1.341}
{"bond": "O10-C11", "length_angstrom": 1.440}
{"bond": "C11-C12", "length_angstrom": 1.535}
{"bond": "C12-C13", "length_angstrom": 1.531}
{"bond": "C13-C14", "length_angstrom": 1.521}
{"bond": "C14-Cl15", "length_angstrom": 1.804}
{"bond": "C14-C16", "length_angstrom": 1.521}
{"bond": "C7-C17", "length_angstrom": 1.540}
{"bond": "C17-C18", "length_angstrom": 1.520}
{"bond": "C18-N19", "length_angstrom": 1.466}
{"bond": "N19-C20", "length_angstrom": 1.462}
{"bond": "C20-C7", "length_angstrom": 1.557}
{"bond": "C16-C11", "length_angstrom": 1.537}

{"angle": "C1-C2-N3", "value_degrees": 127.3}
{"angle": "C2-N3-C4", "value_degrees": 119.5}
{"angle": "C2-N3-C7", "value_degrees": 123.7}
{"angle": "C4-N3-C7", "value_degrees": 115.1}
{"angle": "N3-C4-C5", "value_degrees": 118.5}
{"angle": "N3-C4-O6", "value_degrees": 120.2}
{"angle": "C5-C4-O6", "value_degrees": 121.3}
{"angle": "N3-C7-C8", "value_degrees": 109.4}
{"angle": "N3-C7-C17", "value_degrees": 112.9}
{"angle": "N3-C7-C20", "value_degrees": 114.8}
{"angle": "C8-C7-C17", "value_degrees": 110.7}
{"angle": "C8-C7-C20", "value_degrees": 104.5}
{"angle": "C17-C7-C20", "value_degrees": 104.3}
{"angle": "C7-C8-O9", "value_degrees": 124.0}

## C=CN(C(C)=O)[C@@]1(C(=O)O[C@H]2CC[C@H](Cl)C2)CCNC1

{"bond": "C1=C2", "length_angstrom": 1.331}
{"bond": "C2-N3", "length_angstrom": 1.417}
{"bond": "N3-C4", "length_angstrom": 1.377}
{"bond": "C4-C5", "length_angstrom": 1.507}
{"bond": "C4=O6", "length_angstrom": 1.220}
{"bond": "N3-C7", "length_angstrom": 1.467}
{"bond": "C7-C8", "length_angstrom": 1.522}
{"bond": "C8=O9", "length_angstrom": 1.207}
{"bond": "C8-O10", "length_angstrom": 1.337}
{"bond": "O10-C11", "length_angstrom": 1.449}
{"bond": "C11-C12", "length_angstrom": 1.521}
{"bond": "C12-C13", "length_angstrom": 1.527}
{"bond": "C13-C14", "length_angstrom": 1.523}
{"bond": "C14-Cl15", "length_angstrom": 1.804}
{"bond": "C14-C16", "length_angstrom": 1.533}
{"bond": "C7-C17", "length_angstrom": 1.552}
{"bond": "C17-C18", "length_angstrom": 1.541}
{"bond": "C18-N19", "length_angstrom": 1.464}
{"bond": "N19-C20", "length_angstrom": 1.449}
{"bond": "C20-C7", "length_angstrom": 1.561}
{"bond": "C16-C11", "length_angstrom": 1.540}

{"angle": "C1-C2-N3", "value_degrees": 125.5}
{"angle": "C2-N3-C4", "value_degrees": 119.1}
{"angle": "C2-N3-C7", "value_degrees": 123.4}
{"angle": "C4-N3-C7", "value_degrees": 115.6}
{"angle": "N3-C4-C5", "value_degrees": 117.2}
{"angle": "N3-C4-O6", "value_degrees": 120.9}
{"angle": "C5-C4-O6", "value_degrees": 121.9}
{"angle": "N3-C7-C8", "value_degrees": 111.3}
{"angle": "N3-C7-C17", "value_degrees": 112.1}
{"angle": "N3-C7-C20", "value_degrees": 114.2}
{"angle": "C8-C7-C17", "value_degrees": 109.8}
{"angle": "C8-C7-C20", "value_degrees": 107.0}
{"angle": "C17-C7-C20", "value_degrees": 102.0}
{"angle": "C7-C8-O9", "value_degrees": 123.4}

## N/C=C/C=C/CN

{"bond": "N1-C2", "length_angstrom": 1.389}
{"bond": "C2=C3", "length_angstrom": 1.343}
{"bond": "C3-C4", "length_angstrom": 1.447}
{"bond": "C4=C5", "length_angstrom": 1.341}
{"bond": "C5-C6", "length_angstrom": 1.498}
{"bond": "C6-N7", "length_angstrom": 1.467}

{"angle": "N1-C2-C3", "value_degrees": 125.8}
{"angle": "C2-C3-C4", "value_degrees": 122.4}
{"angle": "C3-C4-C5", "value_degrees": 125.1}
{"angle": "C4-C5-C6", "value_degrees": 123.9}
{"angle": "C5-C6-N7", "value_degrees": 114.9}

## C=C[C@@H](O/C=C\NC(C)=O)OC(C)=O

{"bond": "C1=C2", "length_angstrom": 1.329}
{"bond": "C2-C3", "length_angstrom": 1.488}
{"bond": "C3-O4", "length_angstrom": 1.398}
{"bond": "O4-C5", "length_angstrom": 1.380}
{"bond": "C5=C6", "length_angstrom": 1.331}
{"bond": "C6-N7", "length_angstrom": 1.392}
{"bond": "N7-C8", "length_angstrom": 1.369}
{"bond": "C8-C9", "length_angstrom": 1.507}
{"bond": "C8=O10", "length_angstrom": 1.215}
{"bond": "C3-O11", "length_angstrom": 1.433}
{"bond": "O11-C12", "length_angstrom": 1.357}
{"bond": "C12-C13", "length_angstrom": 1.497}
{"bond": "C12=O14", "length_angstrom": 1.202}

{"angle": "C1-C2-C3", "value_degrees": 122.2}
{"angle": "C2-C3-O4", "value_degrees": 108.2}
{"angle": "C2-C3-O11", "value_degrees": 107.7}
{"angle": "O4-C3-O11", "value_degrees": 109.0}
{"angle": "C3-O4-C5", "value_degrees": 114.8}
{"angle": "O4-C5-C6", "value_degrees": 119.1}
{"angle": "C5-C6-N7", "value_degrees": 122.0}
{"angle": "C6-N7-C8", "value_degrees": 122.4}
{"angle": "N7-C8-C9", "value_degrees": 115.0}
{"angle": "N7-C8-O10", "value_degrees": 122.3}
{"angle": "C9-C8-O10", "value_degrees": 122.7}
{"angle": "C3-O11-C12", "value_degrees": 117.3}
{"angle": "O11-C12-C13", "value_degrees": 110.3}
{"angle": "O11-C12-O14", "value_degrees": 124.0}

## C#Cc1nccc(/C=N/O)c1NO

{"bond": "C1#C2", "length_angstrom": 1.207}
{"bond": "C2-C3", "length_angstrom": 1.435}
{"bond": "C3:N4", "length_angstrom": 1.337}
{"bond": "N4:C5", "length_angstrom": 1.331}
{"bond": "C5:C6", "length_angstrom": 1.386}
{"bond": "C6:C7", "length_angstrom": 1.395}
{"bond": "C7-C8", "length_angstrom": 1.461}
{"bond": "C8=N9", "length_angstrom": 1.280}
{"bond": "N9-O10", "length_angstrom": 1.394}
{"bond": "C7:C11", "length_angstrom": 1.406}
{"bond": "C11-N12", "length_angstrom": 1.396}
{"bond": "N12-O13", "length_angstrom": 1.425}
{"bond": "C11:C3", "length_angstrom": 1.409}

{"angle": "C1-C2-C3", "value_degrees": 177.4}
{"angle": "C2-C3-N4", "value_degrees": 117.0}
{"angle": "C2-C3-C11", "value_degrees": 118.8}
{"angle": "N4-C3-C11", "value_degrees": 124.2}
{"angle": "C3-N4-C5", "value_degrees": 117.3}
{"angle": "N4-C5-C6", "value_degrees": 123.1}
{"angle": "C5-C6-C7", "value_degrees": 120.3}
{"angle": "C6-C7-C8", "value_degrees": 116.2}
{"angle": "C6-C7-C11", "value_degrees": 117.3}
{"angle": "C8-C7-C11", "value_degrees": 126.4}
{"angle": "C7-C8-N9", "value_degrees": 124.8}
{"angle": "C8-N9-O10", "value_degrees": 110.2}
{"angle": "C7-C11-N12", "value_degrees": 122.0}
{"angle": "C7-C11-C3", "value_degrees": 117.7}